Enthalpies of isomers, calculated (gas phase, 298.15 K)

C8H10N2O (±0.2 kcal/mol):

| isomer | relative enthalpy (kcal/mol) |
| --- | --- |
| C/C(Cc1ccncc1)=N\O | 0.0 |
| C/C(Cc1ccncc1)=N/O | 0.3 |

C12H17N3O (±0.3 kcal/mol):

| isomer | relative enthalpy (kcal/mol) |
| --- | --- |
| C(=C/[C@H]1NCC[C@H]2CC[C@H]2N1)/c1ccno1 | 0.0 |
| C(=C/[C@H]1NCC[C@H]2CC[C@@H]2N1)/c1ccno1 | 1.0 |
| C(=C/[C@H]1NCC[C@@H]2CC[C@@H]2N1)/c1ccno1 | 2.0 |
| C(=C/[C@H]1NCC[C@@H]2CC[C@H]2N1)/c1ccno1 | 2.3 |

C16H24N5P (±0.3 kcal/mol):

| isomer | relative enthalpy (kcal/mol) |
| --- | --- |
| CN[C@](C)(c1ccccc1)c1nc2c(n1P(C)C)[C@@H](N)CN2 | 0.0 |
| CN[C@](C)(c1ccccc1)c1nc2c(n1P(C)C)[C@H](N)CN2 | 0.6 |

C12H8ClN5 (±0.3 kcal/mol):

| isomer | relative enthalpy (kcal/mol) |
| --- | --- |
| Cc1nnc(/C=N/c2cccnc2)c(Cl)c1C#N | 0.0 |
| Cc1nnc(/C=N\c2cccnc2)c(Cl)c1C#N | 3.2 |

C15H16N2O (±0.3 kcal/mol):

| isomer | relative enthalpy (kcal/mol) |
| --- | --- |
| COc1ccc([C@H]2N[C@@H]2c2ccc(N)cc2)cc1 | 0.0 |
| COc1ccc([C@H]2N[C@H]2c2ccc(N)cc2)cc1 | 0.3 |

C7H14N2O (±0.5 kcal/mol):

| isomer | relative enthalpy (kcal/mol) |
| --- | --- |
| C[C@H]1CCCN[C@@H]1C(N)=O | 0.0 |
| CC(=O)N[C@H]1CC[C@@H](N)C1 | 2.0 |
| CC(C)N1C[C@H](N)CC1=O | 4.4 |
| CCN1C[C@H](CN)CC1=O | 6.8 |
| CC(C)NC(=O)NC1CC1 | 18.3 |
| CCN1CCN(C=O)CC1 | 20.3 |
| C1NC[C@H]2COCC[C@@H]2N1 | 30.7 |
| C1C[C@H]2NCO[C@@H]2CCN1 | 34.3 |

C8H7F3O2 (±0.2 kcal/mol):

| isomer | relative enthalpy (kcal/mol) |
| --- | --- |
| C#C/C=C/O[C@H](C=C)OC(F)(F)F | 0.0 |
| C#C/C=C\O[C@H](C=C)OC(F)(F)F | 0.0 |

C6H11NOS (±0.19 kcal/mol):

| isomer | relative enthalpy (kcal/mol) |
| --- | --- |
| S[C@]12CC[C@H]1COCN2 | 0.0 |
| S[C@]12CC[C@@H]1COCN2 | 11.8 |